**Electron affinities of radicals, calculated (gas phase, 298.15 K, ±2 kJ/mol)**

radical: anion | electron affinity (kJ/mol)
[CH2]C(=O)NC1CC1C=C: C=CC1CC1NC([CH2-])=O | 164
C=CC1CC1[N]C(C)=O: C=CC1CC1[N-]C(C)=O | 252